## Computed isomers (isolated molecules, 298.15 K)

### C6H10NO2P (±1.9 kJ/mol)

isomer	enthalpy above the lowest of these (kJ/mol)
CP(C)[C@H]1CC(=O)NC1=O	0.0
CP(C)[C@H](CC#N)C(=O)O	68.9
CP(C)/N=C/C=C/C(=O)O	122.4
COc1cc(P(C)C)on1	285.0
CP(C)C1=C[C@H]([N+](=O)[O-])C1	495.5
CP(C)[C@H]1C=C([N+](=O)[O-])C1	508.4

### C10H17N3O (±3 kJ/mol)

isomer	enthalpy above the lowest of these (kJ/mol)
COc1n[nH]c2c1CCC[C@H](CN)C2	0.0
CC(C)[C@H]1[C@H](C)C[C@@H]1Oc1ncn[nH]1	18.2
Cc1nc(CCO)nnc1C(C)(C)C	18.3
CC(C)[C@H]1Nc2n[nH]cc2[C@H]1CCO	18.4
NC(=O)[C@H]1C[C@@H]1/N=N/C1CCCCC1	39.3
C1CCC(CCCc2nnon2)CC1	137.5

### C16H23N3O3 (±1.3 kJ/mol)

isomer	enthalpy above the lowest of these (kJ/mol)
CO[C@]1(N(C)c2cccc3nc[nH]c23)COCC[C@@H]1CCO	0.0
CO[C@]1(N(C)c2cccc3nc[nH]c23)COCC[C@H]1CCO	16.9

### C6H7F3O2 (±0.9 kJ/mol)

isomer	enthalpy above the lowest of these (kJ/mol)
O=C(/C=C/CO)CC(F)(F)F	0.0
O=C(/C=C\CO)CC(F)(F)F	4.1